# Computed enthalpies of isomers (gas phase, 298.15 K)

## C5H5F3O2 (±0.2 kcal/mol)

| isomer | enthalpy above the lowest of these (kcal/mol) |
| --- | --- |
| O=C[C@H](O)/C=C/C(F)(F)F | 0.0 |
| O=C[C@H](O)/C=C\C(F)(F)F | 2.6 |

## C14H11FN2 (±0.7 kcal/mol)

| isomer | enthalpy above the lowest of these (kcal/mol) |
| --- | --- |
| Fc1ccc2nc(Cc3ccccc3)[nH]c2c1 | 0.0 |
| Fc1nc2ccc(Cc3ccccc3)cc2[nH]1 | 3.4 |
| N#Cc1ccc(C[C@H](F)c2ccncc2)cc1 | 18.1 |
| N#Cc1ccc([C@H](F)Cc2ccncc2)cc1 | 18.2 |
| N#C[C@H](Cc1ccncc1)c1ccc(F)cc1 | 20.4 |